Isomers (computed, isolated molecules, 298.15 K, from a machine-learned potential, ±2 kJ/mol)

**C12H13NO**

isomer,enthalpy above the lowest of these (kJ/mol)
C=C/C=C(/C(=O)CC)c1ccncc1,150.2
C=C[C@@H]1C(=O)N[C@H]1c1ccc(C)cc1,113.5
Cc1ccc(-c2ccc(CN)o2)cc1,80.3
C=C(/C=C/c1ccc(C)cc1)C(N)=O,64.9
CCc1ccc2c(C(C)=O)c[nH]c2c1,0.0

**C3H5N5O3**

isomer,enthalpy above the lowest of these (kJ/mol)
O=[N+]([O-])c1nnnn1CCO,320.7
O=[N+]([O-])[C@@H](CO)c1nn[nH]n1,251.0
COC(=O)N(N)c1nnon1,189.6
NNc1n[nH]nc1OC(=O)O,0.0